Calculated vibrations (gas phase, harmonic):

**C[Si](C)(CCSc1nnc[nH]1)[C@H]1C[C@@H]1NN/C=N/O, C10H20N6OSSi**

Harmonic vibrations (cm^-1): 16, 28, 42, 52, 59, 72, 91, 104, 107, 131, 140, 151, 159, 167, 171, 178, 208, 223, 247, 262, 287, 304, 316, 332, 341, 357, 380, 417, 514, 517, 590, 630, 658, 663, 667, 687, 694, 707, 725, 740, 772, 810, 815, 825, 834, 853, 862, 872, 912, 919, 948, 966, 973, 994, 1009, 1015, 1032, 1041, 1069, 1083, 1115, 1126, 1141, 1156, 1197, 1219, 1222, 1242, 1268, 1281, 1282, 1291, 1292, 1297, 1305, 1328, 1390, 1406, 1416, 1458, 1460, 1464, 1468, 1472, 1480, 1492, 1499, 1499, 1534, 1540, 1715, 3004, 3027, 3028, 3052, 3081, 3095, 3108, 3111, 3112, 3113, 3120, 3134, 3174, 3179, 3221, 3273, 3418, 3452, 3489, 3841
Zero-point energy: 824 kJ/mol
Entropy at 298.15 K (vibrations below 60 cm^-1 counted as 60): 659.7 J/(mol K)
Rotational constants (GHz): 0.399, 0.207, 0.153

**C[Si](C)(CCSc1nnc[nH]1)[C@H]1C[C@@H]1NN/C=N\O, C10H20N6OSSi**

Harmonic vibrations (cm^-1): 16, 36, 36, 44, 68, 80, 84, 94, 108, 114, 139, 153, 163, 179, 182, 190, 219, 232, 252, 263, 275, 317, 342, 357, 368, 400, 428, 486, 496, 520, 578, 618, 642, 661, 664, 690, 699, 702, 714, 717, 762, 792, 809, 828, 835, 843, 858, 868, 887, 906, 922, 935, 958, 966, 1010, 1012, 1017, 1042, 1046, 1062, 1095, 1112, 1138, 1144, 1177, 1190, 1213, 1237, 1240, 1285, 1290, 1294, 1310, 1314, 1328, 1342, 1381, 1412, 1420, 1453, 1457, 1461, 1463, 1468, 1473, 1476, 1497, 1510, 1541, 1574, 1727, 3024, 3026, 3030, 3063, 3082, 3105, 3107, 3108, 3112, 3122, 3124, 3130, 3136, 3201, 3229, 3279, 3552, 3580, 3664, 3858
Zero-point energy: 827 kJ/mol
Entropy at 298.15 K (vibrations below 60 cm^-1 counted as 60): 654.3 J/(mol K)
Rotational constants (GHz): 0.342, 0.256, 0.166

**CS[C@H]1Cc2ccccc2CC[C@]1(Br)C[C@@](O)(CO)P(C)C, C17H26BrO2PS**

Harmonic vibrations (cm^-1): 31, 33, 54, 58, 82, 100, 102, 124, 132, 145, 156, 163, 176, 181, 184, 208, 216, 221, 236, 259, 270, 278, 287, 302, 330, 338, 353, 362, 383, 424, 439, 442, 453, 473, 476, 490, 522, 535, 587, 607, 642, 696, 708, 727, 741, 750, 761, 768, 791, 821, 836, 849, 863, 869, 873, 893, 904, 933, 956, 960, 967, 978, 979, 987, 997, 1004, 1036, 1060, 1067, 1075, 1112, 1120, 1121, 1156, 1160, 1175, 1195, 1211, 1222, 1234, 1246, 1252, 1283, 1304, 1310, 1323, 1329, 1341, 1349, 1358, 1364, 1368, 1381, 1392, 1396, 1405, 1434, 1465, 1470, 1470, 1472, 1479, 1483, 1484, 1488, 1490, 1495, 1502, 1512, 1532, 1632, 1654, 3026, 3032, 3038, 3040, 3043, 3046, 3047, 3058, 3061, 3090, 3098, 3100, 3111, 3112, 3114, 3125, 3134, 3137, 3145, 3167, 3171, 3171, 3190, 3205, 3716, 3796
Zero-point energy: 1058 kJ/mol
Entropy at 298.15 K (vibrations below 60 cm^-1 counted as 60): 684.0 J/(mol K)
Rotational constants (GHz): 0.278, 0.151, 0.128

**CS[C@H]1Cc2ccccc2CC[C@@]1(Br)C[C@](O)(CO)P(C)C, C17H26BrO2PS**

Harmonic vibrations (cm^-1): 31, 46, 56, 67, 83, 97, 114, 126, 138, 148, 155, 171, 181, 202, 211, 216, 220, 233, 241, 255, 272, 276, 293, 313, 317, 330, 358, 367, 378, 405, 410, 424, 450, 480, 499, 564, 570, 586, 600, 604, 642, 691, 704, 714, 735, 741, 749, 765, 774, 794, 842, 854, 867, 873, 891, 907, 908, 922, 949, 966, 974, 978, 979, 992, 997, 1013, 1024, 1053, 1069, 1073, 1081, 1106, 1122, 1149, 1176, 1178, 1204, 1210, 1230, 1238, 1246, 1255, 1276, 1303, 1308, 1321, 1324, 1334, 1348, 1354, 1377, 1382, 1389, 1394, 1404, 1410, 1420, 1462, 1467, 1473, 1478, 1479, 1480, 1481, 1489, 1493, 1498, 1499, 1508, 1532, 1630, 1654, 3022, 3031, 3035, 3035, 3042, 3043, 3048, 3064, 3079, 3080, 3087, 3089, 3091, 3114, 3117, 3121, 3136, 3136, 3149, 3152, 3161, 3170, 3189, 3205, 3568, 3815
Zero-point energy: 1058 kJ/mol
Entropy at 298.15 K (vibrations below 60 cm^-1 counted as 60): 676.8 J/(mol K)
Rotational constants (GHz): 0.355, 0.142, 0.126

**O=CCOCCl, C3H5ClO2**

Harmonic vibrations (cm^-1): 56, 146, 194, 232, 356, 451, 699, 720, 774, 856, 1009, 1018, 1114, 1194, 1279, 1322, 1352, 1396, 1410, 1467, 1518, 1796, 2926, 3016, 3093, 3114, 3200
Zero-point energy: 214 kJ/mol
Entropy at 298.15 K (vibrations below 60 cm^-1 counted as 60): 343.4 J/(mol K)
Rotational constants (GHz): 6.443, 1.488, 1.448

**C1CNC[C@H]2CCCN[C@H]2NC1, C9H19N3**

Harmonic vibrations (cm^-1): 72, 106, 154, 190, 233, 262, 302, 312, 330, 359, 394, 407, 458, 499, 524, 610, 630, 686, 712, 792, 802, 844, 875, 885, 897, 924, 950, 964, 987, 1004, 1028, 1063, 1078, 1088, 1111, 1136, 1156, 1170, 1189, 1195, 1207, 1228, 1253, 1286, 1293, 1304, 1316, 1330, 1340, 1370, 1379, 1386, 1388, 1396, 1400, 1402, 1413, 1431, 1470, 1477, 1488, 1494, 1497, 1499, 1513, 1517, 1529, 1532, 2929, 2929, 2997, 3012, 3015, 3025, 3028, 3031, 3041, 3056, 3066, 3072, 3076, 3081, 3084, 3092, 3507, 3543, 3574
Zero-point energy: 758 kJ/mol
Entropy at 298.15 K (vibrations below 60 cm^-1 counted as 60): 422.1 J/(mol K)
Rotational constants (GHz): 1.636, 0.724, 0.587